Reaction enthalpies from bond strengths (computed, gas phase, 298.15 K, bond dissociation enthalpies in kcal/mol, ±0.6 kcal/mol)

Nc1ccc(COC(=S)CC(F)F)cc1 + S (hydrogen sulfide) -> Nc1ccc(S)cc1 + COC(=S)CC(F)F; broken C-C in Nc1ccc(COC(=S)CC(F)F)cc1 103.8, S-H in S (hydrogen sulfide) 90.9; formed C-S in Nc1ccc(S)cc1 88.4, C-H in COC(=S)CC(F)F 99.8; ΔH 194.7 - 188.2 = 6.5 kcal/mol

CC(=N)c1ccc(Cl)cc1 + CCl (chloromethane) -> CC(C)=N + Clc1ccc(Cl)cc1; broken C-C in CC(=N)c1ccc(Cl)cc1 103.1, C-Cl in CCl (chloromethane) 83.6; formed C-C in CC(C)=N 88.7, C-Cl in Clc1ccc(Cl)cc1 96.9; ΔH 186.7 - 185.6 = 1.1 kcal/mol